Calculated proton affinities (gas phase, 298.15 K, from a machine-learned potential, ±0.4 kcal/mol)

C=C(O)CC#N:

| ion formed | atom | proton affinity (kcal/mol) |
| --- | --- | --- |
| C=C(O)CC#[NH+] | N | 189.4 |
| C=C([OH2+])CC#N | O | 168.5 |

CP(C)C1C(=O)NC1S:

| ion formed | atom | proton affinity (kcal/mol) |
| --- | --- | --- |
| C[PH+](C)C1C(=O)NC1S | P | 223.9 |
| CP(C)C1C(=[OH+])NC1S | O | 206.3 |

NC(CO)C(=O)NCS:

| ion formed | atom | proton affinity (kcal/mol) |
| --- | --- | --- |
| [NH3+]C(CO)C(=O)NCS | N | 220.2 |
| NC(CO)C(=[OH+])NCS | O | 218.9 |

C#CCC=CO:

| ion formed | atom | proton affinity (kcal/mol) |
| --- | --- | --- |
| C#CCC=C[OH2+] | O | 176.9 |

COCC1CC(=O)N1:

| ion formed | atom | proton affinity (kcal/mol) |
| --- | --- | --- |
| COCC1CC(=[OH+])N1 | O | 210.4 |
| C[OH+]CC1CC(=O)N1 | O | 195.3 |

Fc1coc(F)n1:

| ion formed | atom | proton affinity (kcal/mol) |
| --- | --- | --- |
| Fc1coc(F)[nH+]1 | N | 190.2 |